Relaxed molecules: calculated positions (Å); atoms in the order of the SMILES, hydrogens last

atom	x (Å)	y (Å)	z (Å)
N1	0.706	2.163	-0.584
C2	-0.615	2.109	-1.191
C3	-1.513	1.014	-0.646
N4	-2.798	0.852	-1.340
C5	-2.598	-0.457	-1.685
O6	-3.291	-1.280	-2.221
C7	-1.185	-0.440	-1.080
C8	-0.919	-1.466	0.010
C9	0.406	-1.211	0.674
C10	1.597	-1.487	-0.001
C11	2.826	-1.173	0.564
C12	2.885	-0.577	1.821
C13	1.707	-0.309	2.507
C14	0.477	-0.624	1.936
H15	1.171	1.265	-0.661
H16	0.633	2.353	0.407
H17	-1.098	3.079	-1.053
H18	-0.506	1.963	-2.267
H19	-1.625	1.111	0.438
H20	-3.632	1.416	-1.364
H21	-0.410	-0.475	-1.848
H22	-1.721	-1.428	0.749
H23	-0.941	-2.461	-0.437
H24	1.558	-1.951	-0.979
H25	3.738	-1.393	0.026
H26	3.840	-0.330	2.260
H27	1.744	0.146	3.487
H28	-0.437	-0.410	2.475

Bonds of each atom but hydrogen, with their lengths:
N1: C2 1.455, H15 1.014, H16 1.012
C2: N1 1.455, C3 1.517, H17 1.092, H18 1.091
C3: C2 1.517, N4 1.469, C7 1.552, H19 1.094
N4: C3 1.469, C5 1.368, H20 1.007
C5: N4 1.368, O6 1.202, C7 1.537
O6: C5 1.202
C7: C3 1.552, C5 1.537, C8 1.520, H21 1.092
C8: C7 1.520, C9 1.504, H22 1.091, H23 1.091
C9: C8 1.504, C10 1.397, C14 1.394
C10: C9 1.397, C11 1.389, H24 1.083
C11: C10 1.389, C12 1.392, H25 1.081
C12: C11 1.392, C13 1.389, H26 1.080
C13: C12 1.389, C14 1.392, H27 1.081
C14: C9 1.394, C13 1.392, H28 1.082

Double bond: C5=O6
Aromatic bonds: C9:C10, C9:C14, C10:C11, C11:C12, C12:C13, C13:C14

SMILES: NC[C@H]1NC(=O)[C@@H]1Cc1ccccc1

atom	x (Å)	y (Å)	z (Å)
C1	-1.103	1.108	1.406
C2	-1.632	-0.050	2.196
C3	-1.086	-1.335	1.617
C4	0.257	-1.662	1.809
C5	0.791	-2.815	1.251
C6	-0.011	-3.656	0.484
C7	-1.347	-3.335	0.283
C8	-1.880	-2.179	0.845
N9	-0.236	1.894	1.894
C10	0.297	2.946	1.066
O11	-0.129	2.986	-0.284
C12	0.466	2.122	-1.162
C13	1.299	1.070	-0.786
C14	1.835	0.241	-1.769
C15	1.550	0.449	-3.110
C16	0.714	1.502	-3.473
C17	0.173	2.336	-2.508
H18	-1.454	1.200	0.376
H19	-2.722	-0.062	2.149
H20	-1.325	0.067	3.234
H21	0.880	-1.004	2.402
H22	1.831	-3.060	1.415
H23	0.403	-4.555	0.051
H24	-1.977	-3.984	-0.311
H25	-2.922	-1.933	0.688
H26	-0.017	3.897	1.492
H27	1.385	2.885	1.107
H28	1.510	0.871	0.255
H29	2.471	-0.580	-1.469
H30	1.967	-0.202	-3.864
H31	0.483	1.677	-4.515
H32	-0.474	3.160	-2.772

Bonds of each atom but hydrogen, with their lengths:
C1: C2 1.498, N9 1.268, H18 1.092
C2: C1 1.498, C3 1.511, H19 1.091, H20 1.089
C3: C2 1.511, C4 1.396, C8 1.392
C4: C3 1.396, C5 1.388, H21 1.083
C5: C4 1.388, C6 1.392, H22 1.081
C6: C5 1.392, C7 1.389, H23 1.080
C7: C6 1.389, C8 1.391, H24 1.082
C8: C3 1.392, C7 1.391, H25 1.082
N9: C1 1.268, C10 1.441
C10: N9 1.441, O11 1.416, H26 1.088, H27 1.090
O11: C10 1.416, C12 1.368
C12: O11 1.368, C13 1.394, C17 1.394
C13: C12 1.394, C14 1.393, H28 1.081
C14: C13 1.393, C15 1.387, H29 1.081
C15: C14 1.387, C16 1.393, H30 1.080
C16: C15 1.393, C17 1.385, H31 1.082
C17: C12 1.394, C16 1.385, H32 1.080

Double bond: C1=N9
Aromatic bonds: C3:C4, C3:C8, C4:C5, C5:C6, C6:C7, C7:C8, C12:C13, C12:C17, C13:C14, C14:C15, C15:C16, C16:C17

C1=N9 E: C2 and C10 on opposite sides

SMILES: C(/Cc1ccccc1)=N\COc1ccccc1